# Conformers, computed (gas phase, atoms numbered as in the SMILES, hydrogens last, from a machine-learned potential, ±0.004 eV)

## C/N=C/Cc1ccc(C#N)cc1

conformer,shape,ΔE (eV)
1,N2-C3-C4-C5 -113°; C3-C4-C5-C6 -115°,0.000
2,N2-C3-C4-C5 -115°; C3-C4-C5-C6 71°,0.001
3,N2-C3-C4-C5 2°; C3-C4-C5-C6 -87°,0.041

## C/N=C\Cc1ccc(C(F)(F)F)cc1

conformer,shape,ΔE (eV)
1,N2-C3-C4-C5 177°; C3-C4-C5-C6 -84°; C7-C8-C9-F10 42°,0.000
2,N2-C3-C4-C5 -134°; C3-C4-C5-C6 -116°; C7-C8-C9-F10 -27°,0.012
3,N2-C3-C4-C5 64°; C3-C4-C5-C6 31°; C7-C8-C9-F10 -133°,0.019

## C/N=C/Cc1ccc(F)cc1

conformer,shape,ΔE (eV)
1,N2-C3-C4-C5 -114°; C3-C4-C5-C6 68°,0.000
2,N2-C3-C4-C5 118°; C3-C4-C5-C6 -73°,0.002
3,N2-C3-C4-C5 3°; C3-C4-C5-C6 -77°,0.062

## C/N=C\Cc1ccc(F)cc1

conformer,shape,ΔE (eV)
1,N2-C3-C4-C5 -105°; C3-C4-C5-C6 48°,0.000
2,N2-C3-C4-C5 -109°; C3-C4-C5-C6 -138°,0.002
3,N2-C3-C4-C5 -132°; C3-C4-C5-C6 -115°,0.009

## C/N=C/Cc1ccncc1

conformer,shape,ΔE (eV)
1,N2-C3-C4-C5 -114°; C3-C4-C5-C6 -113°,0.000
2,N2-C3-C4-C5 117°; C3-C4-C5-C6 -74°,0.002
3,N2-C3-C4-C5 -118°; C3-C4-C5-C6 -99°,0.004
4,N2-C3-C4-C5 1°; C3-C4-C5-C6 95°,0.051

## C/N=C\Cc1ccncc1

conformer,shape,ΔE (eV)
1,N2-C3-C4-C5 176°; C3-C4-C5-C6 -81°,0.000
2,N2-C3-C4-C5 -127°; C3-C4-C5-C6 58°,0.011
3,N2-C3-C4-C5 -73°; C3-C4-C5-C6 172°,0.011
4,N2-C3-C4-C5 -101°; C3-C4-C5-C6 -69°,0.029
5,N2-C3-C4-C5 89°; C3-C4-C5-C6 59°,0.034